Isomers of C11H16BNO3S, computed (isolated molecules, 298.15 K, machine-learned potential, ±0.03 eV):

{"isomer": "NCc1cccc(B(O)O)c1COC1CSC1", "delta_h_relative_to_the_lowest_isomer_listed_ev": 0.000}
{"isomer": "Cc1cccc(SC[C@]2(B(O)O)CCON2)c1", "delta_h_relative_to_the_lowest_isomer_listed_ev": 0.872}